Calculated positions (Å) and forces (eV/Å, ±0.009), distorted molecules. Atoms in the order of the SMILES, hydrogens last

CC#C/C=C/[C@H](O)CC(=O)O

Energy above the relaxed shape: 5.327 eV

atom x y z Fx Fy Fz
C1 4.471 -2.072 1.008 0.616 5.253 4.017
C2 3.065 -1.591 0.876 5.239 -1.823 0.468
C3 1.893 -1.512 0.841 -5.698 1.822 -1.536
C4 0.505 -1.126 0.441 4.360 6.269 4.063
C5 -0.006 0.181 0.735 4.101 -1.975 -4.320
C6 -1.379 0.465 0.211 -0.877 2.345 5.849
O7 -2.122 -0.695 0.376 2.524 -0.785 -0.695
C8 -1.601 1.386 -1.004 2.578 -0.023 2.619
C9 -2.924 1.779 -1.257 -5.178 -5.638 8.789
O10 -3.856 1.144 -0.408 3.229 4.074 -5.616
O11 -3.065 2.686 -2.091 -3.058 2.424 -2.287
H12 4.820 -2.642 0.269 0.757 -2.710 -2.853
H13 5.235 -1.111 0.913 -1.934 -2.117 0.477
H14 4.689 -2.507 2.046 -0.459 0.491 -1.618
H15 -0.057 -1.873 0.240 -4.055 -4.734 -1.437
H16 0.922 0.924 0.618 -2.608 -0.966 0.998
H17 -1.744 1.150 1.413 0.534 -0.764 -3.388
H18 -2.964 -0.497 0.067 -2.604 0.672 -0.679
H19 -1.431 0.874 -1.880 1.713 -1.352 -2.193
H20 -0.991 2.306 -0.905 0.080 -0.769 -0.289
H21 -4.046 2.826 -2.117 0.739 0.304 -0.370

CCC/N=C/C1CCC1

Energy above the relaxed shape: 7.094 eV

atom x y z Fx Fy Fz
C1 -2.911 0.801 0.269 -2.274 3.148 4.104
C2 -2.358 2.193 0.221 2.562 1.275 0.956
C3 -0.710 1.976 0.822 -6.405 9.935 -3.417
N4 -0.171 1.459 -0.252 4.637 -7.904 0.983
C5 0.357 0.302 0.278 2.681 0.858 -3.500
C6 1.355 -0.447 -0.720 -1.866 -4.716 5.760
C7 2.751 -1.058 -0.125 -9.055 -4.098 5.341
C8 2.324 -2.539 -0.578 5.726 3.068 -5.414
C9 0.909 -2.249 -0.730 0.473 4.213 -0.715
H10 -2.368 0.233 -0.286 3.603 -4.132 -2.910
H11 -3.819 0.797 -0.163 -3.369 0.054 -1.877
H12 -3.215 0.374 1.277 1.334 0.689 -0.813
H13 -2.203 2.793 -0.800 -0.566 -1.943 2.024
H14 -2.886 2.852 0.905 -0.049 0.167 0.035
H15 -0.431 3.082 0.718 -0.170 -1.005 1.222
H16 -0.750 1.639 1.751 0.268 -1.925 3.866
H17 0.360 0.022 1.445 -0.145 0.550 -2.784
H18 1.265 -0.083 -1.667 0.284 1.107 -2.460
H19 2.647 -1.111 1.148 0.363 0.735 -3.390
H20 3.505 -0.553 -0.395 6.142 3.025 -2.004
H21 2.749 -2.345 -1.723 -0.604 -1.373 2.234
H22 2.987 -3.305 -0.151 -1.324 -0.409 0.054
H23 0.526 -2.378 0.171 -2.360 -0.239 4.329
H24 0.114 -2.424 -1.399 0.115 -1.080 -1.621